Computed conformers (isolated molecules, atoms numbered as in the SMILES, hydrogens last, ±0.004 eV)

O=C(Nc1cnccn1)N[C@H]1CCc2[nH]nnc2O1

{"conformer": "1", "shape": "O1-C2-N3-C4 172°; C2-N3-C4-C5 -174°; O1-C2-N10-C11 -15°; C2-N10-C11-C12 150°; hydrogen bond N10-H···N9 1.91 Å", "delta_e_ev": 0.000}
{"conformer": "2", "shape": "O1-C2-N3-C4 175°; C2-N3-C4-C5 -177°; O1-C2-N10-C11 -9°; C2-N10-C11-C12 75°; hydrogen bond N10-H···N9 1.93 Å", "delta_e_ev": 0.005}
{"conformer": "3", "shape": "O1-C2-N3-C4 175°; C2-N3-C4-C5 -176°; O1-C2-N10-C11 -12°; C2-N10-C11-C12 147°; hydrogen bond N10-H···N9 1.93 Å", "delta_e_ev": 0.024}
{"conformer": "4", "shape": "O1-C2-N3-C4 177°; C2-N3-C4-C5 -178°; O1-C2-N10-C11 -5°; C2-N10-C11-C12 80°; hydrogen bond N10-H···N9 1.95 Å", "delta_e_ev": 0.027}
{"conformer": "5", "shape": "O1-C2-N3-C4 -176°; C2-N3-C4-C5 179°; O1-C2-N10-C11 14°; C2-N10-C11-C12 -53°; hydrogen bond N10-H···N9 1.92 Å", "delta_e_ev": 0.096}

NC[C@H](O)/C=C\C(=O)Cl

{"conformer": "1", "shape": "H10-N1-C2-C3 160°; N1-C2-C3-O4 -54°; C2-C3-O4-H15 39°; C2-C3-C5-C6 -84°; C5-C6-C7-O8 12°; hydrogen bond O4-H···N1 2.16 Å", "delta_e_ev": 0.000}
{"conformer": "2", "shape": "H10-N1-C2-C3 85°; N1-C2-C3-O4 53°; C2-C3-O4-H15 -36°; C2-C3-C5-C6 -84°; C5-C6-C7-O8 12°; hydrogen bond O4-H···N1 2.16 Å", "delta_e_ev": 0.055}
{"conformer": "3", "shape": "H10-N1-C2-C3 177°; N1-C2-C3-O4 62°; C2-C3-O4-H15 172°; C2-C3-C5-C6 -93°; C5-C6-C7-O8 13°", "delta_e_ev": 0.130}
{"conformer": "4", "shape": "H10-N1-C2-C3 -57°; N1-C2-C3-O4 -60°; C2-C3-O4-H15 71°; C2-C3-C5-C6 -84°; C5-C6-C7-O8 10°", "delta_e_ev": 0.138}

CC(=O)NC(=O)CCCO

{"conformer": "1", "shape": "C1-C2-N4-C5 1°; C2-N4-C5-O6 1°; N4-C5-C7-C8 169°; C5-C7-C8-C9 -80°; C7-C8-C9-O10 50°; hydrogen bond O10-H···O6 2.18 Å", "delta_e_ev": 0.000}
{"conformer": "2", "shape": "C1-C2-N4-C5 0°; C2-N4-C5-O6 -4°; N4-C5-C7-C8 -93°; C5-C7-C8-C9 -67°; C7-C8-C9-O10 73°; hydrogen bond O10-H···O6 2.00 Å", "delta_e_ev": 0.029}
{"conformer": "3", "shape": "C1-C2-N4-C5 1°; C2-N4-C5-O6 -3°; N4-C5-C7-C8 168°; C5-C7-C8-C9 69°; C7-C8-C9-O10 -89°; hydrogen bond O10-H···O6 1.87 Å", "delta_e_ev": 0.032}
{"conformer": "4", "shape": "C1-C2-N4-C5 0°; C2-N4-C5-O6 1°; N4-C5-C7-C8 -162°; C5-C7-C8-C9 70°; C7-C8-C9-O10 58°", "delta_e_ev": 0.042}
{"conformer": "5", "shape": "C1-C2-N4-C5 0°; C2-N4-C5-O6 2°; N4-C5-C7-C8 -168°; C5-C7-C8-C9 -178°; C7-C8-C9-O10 -59°", "delta_e_ev": 0.048}

CP(C)[C@H](CN)CC(F)F

{"conformer": "1", "shape": "C1-P2-C4-C5 -171°; P2-C4-C5-N6 172°; C4-C5-N6-H20 -63°; P2-C4-C7-C8 -167°; C4-C7-C8-F9 171°", "delta_e_ev": 0.000}
{"conformer": "2", "shape": "C1-P2-C4-C5 -67°; P2-C4-C5-N6 -64°; C4-C5-N6-H20 -176°; P2-C4-C7-C8 -139°; C4-C7-C8-F9 62°", "delta_e_ev": 0.017}
{"conformer": "3", "shape": "C1-P2-C4-C5 -170°; P2-C4-C5-N6 68°; C4-C5-N6-H20 -62°; P2-C4-C7-C8 -157°; C4-C7-C8-F9 -176°", "delta_e_ev": 0.036}
{"conformer": "4", "shape": "C1-P2-C4-C5 96°; P2-C4-C5-N6 -61°; C4-C5-N6-H20 82°; P2-C4-C7-C8 -152°; C4-C7-C8-F9 176°", "delta_e_ev": 0.056}
{"conformer": "5", "shape": "C1-P2-C4-C5 175°; P2-C4-C5-N6 -180°; C4-C5-N6-H20 177°; P2-C4-C7-C8 70°; C4-C7-C8-F9 -64°", "delta_e_ev": 0.073}